**Bond dissociation enthalpy by substituent (computed, isolated molecules, 298.15 K, machine-learned potential, ±3 kJ/mol)**

substituent: molecule; product; bond dissociation enthalpy (kJ/mol)
isopropenyl: C=C(C)C(C)CN; C=C(C)[C](C)CN + [H]; 361.9
4-nitrophenyl: CC(CN)c1ccc([N+](=O)[O-])cc1; C[C](CN)c1ccc([N+](=O)[O-])cc1 + [H]; 365.8
acetyl: CC(=O)C(C)CN; C[C](CN)C(C)=O + [H]; 378.0
carboxy: CC(CN)C(=O)O; C[C](CN)C(=O)O + [H]; 386.6
dimethylphosphino: CC(CN)P(C)C; C[C](CN)P(C)C + [H]; 392.8
chloromethyl: CC(CN)CCl; C[C](CN)CCl + [H]; 399.1
benzyl: CC(CN)Cc1ccccc1; C[C](CN)Cc1ccccc1 + [H]; 404.8
tert-butyl: CC(CN)C(C)(C)C; C[C](CN)C(C)(C)C + [H]; 406.2
chloro: CC(Cl)CN; C[C](Cl)CN + [H]; 406.2
allyl: C=CCC(C)CN; C=CC[C](C)CN + [H]; 408.0
propargyl: C#CCC(C)CN; C#CC[C](C)CN + [H]; 411.1
cyanomethyl: CC(CN)CC#N; C[C](CN)CC#N + [H]; 412.3

tert-butyl: CC(C)(C)c1cccc2ccc(C3CC3)cc12; CC(C)(C)c1cccc2[c]cc(C3CC3)cc12 + [H]; 471.2
isopropyl: CC(C)c1cccc2ccc(C3CC3)cc12; CC(C)c1cccc2[c]cc(C3CC3)cc12 + [H]; 471.6
cyclopropyl: c1cc(C2CC2)c2cc(C3CC3)ccc2c1; [c]1cc(C2CC2)cc2c(C3CC3)cccc12 + [H]; 471.7
methyl: Cc1cccc2ccc(C3CC3)cc12; Cc1cccc2[c]cc(C3CC3)cc12 + [H]; 471.8
hydroxymethyl: OCc1cccc2ccc(C3CC3)cc12; OCc1cccc2[c]cc(C3CC3)cc12 + [H]; 472.0
vinyl: C=Cc1cccc2ccc(C3CC3)cc12; C=Cc1cccc2[c]cc(C3CC3)cc12 + [H]; 472.0
methylthio: CSc1cccc2ccc(C3CC3)cc12; CSc1cccc2[c]cc(C3CC3)cc12 + [H]; 472.1
H: c1ccc2cc(C3CC3)ccc2c1; [c]1cc(C2CC2)cc2ccccc12 + [H]; 472.2
methoxycarbonyl: COC(=O)c1cccc2ccc(C3CC3)cc12; COC(=O)c1cccc2[c]cc(C3CC3)cc12 + [H]; 472.5
methoxy: COc1cccc2ccc(C3CC3)cc12; COc1cccc2[c]cc(C3CC3)cc12 + [H]; 472.5
chloro: Clc1cccc2ccc(C3CC3)cc12; Clc1cccc2[c]cc(C3CC3)cc12 + [H]; 472.9
trifluoromethyl: FC(F)(F)c1cccc2ccc(C3CC3)cc12; FC(F)(F)c1cccc2[c]cc(C3CC3)cc12 + [H]; 473.2

aminomethyl: NCc1cccc(C(=O)CCc2ccccc2)c1; NCc1[c]ccc(C(=O)CCc2ccccc2)c1 + [H]; 467.2
methylthio: CSc1cccc(C(=O)CCc2ccccc2)c1; CSc1[c]ccc(C(=O)CCc2ccccc2)c1 + [H]; 469.2
methyl: Cc1cccc(C(=O)CCc2ccccc2)c1; Cc1[c]ccc(C(=O)CCc2ccccc2)c1 + [H]; 470.9
H: O=C(CCc1ccccc1)c1ccccc1; O=C(CCc1ccccc1)c1cc[c]cc1 + [H]; 471.9
hydroxymethyl: O=C(CCc1ccccc1)c1cccc(CO)c1; O=C(CCc1ccccc1)c1cc[c]c(CO)c1 + [H]; 473.4
amino: Nc1cccc(C(=O)CCc2ccccc2)c1; Nc1[c]ccc(C(=O)CCc2ccccc2)c1 + [H]; 473.5
mercapto: O=C(CCc1ccccc1)c1cccc(S)c1; O=C(CCc1ccccc1)c1cc[c]c(S)c1 + [H]; 474.5
ethynyl: C#Cc1cccc(C(=O)CCc2ccccc2)c1; C#Cc1[c]ccc(C(=O)CCc2ccccc2)c1 + [H]; 477.1
bromo: O=C(CCc1ccccc1)c1cccc(Br)c1; O=C(CCc1ccccc1)c1cc[c]c(Br)c1 + [H]; 477.4
chloro: O=C(CCc1ccccc1)c1cccc(Cl)c1; O=C(CCc1ccccc1)c1cc[c]c(Cl)c1 + [H]; 479.1
cyano: N#Cc1cccc(C(=O)CCc2ccccc2)c1; N#Cc1[c]ccc(C(=O)CCc2ccccc2)c1 + [H]; 479.4
fluoro: O=C(CCc1ccccc1)c1cccc(F)c1; O=C(CCc1ccccc1)c1cc[c]c(F)c1 + [H]; 482.5